**Computed conformers (isolated molecules, atoms numbered as in the SMILES, hydrogens last, from a machine-learned potential, ±0.1 kcal/mol)**

[SiH3]C1=C[C@@H](Oc2ccccc2)C1:

| conformer | shape | energy above the lowest (kcal/mol) |
| --- | --- | --- |
| 1 | C3-C4-O5-C6 175°; C4-O5-C6-C7 176° | 0.00 |
| 2 | C3-C4-O5-C6 -77°; C4-O5-C6-C7 -180° | 0.31 |
| 3 | C3-C4-O5-C6 175°; C4-O5-C6-C7 -115° | 2.56 |

OCC[C@@H]1CC[C@@H]2CCOC[C@@H]2C1:

| conformer | shape | energy above the lowest (kcal/mol) |
| --- | --- | --- |
| 1 | H14-O1-C2-C3 61°; O1-C2-C3-C4 57°; C2-C3-C4-C5 -175°; C3 on C4 equatorial; C8 on C7 axial; C11 on C12 equatorial; C6 on C7 equatorial; C13 on C12 axial | 0.00 |
| 2 | H14-O1-C2-C3 -62°; O1-C2-C3-C4 -57°; C2-C3-C4-C5 -62°; C3 on C4 equatorial; C8 on C7 axial; C11 on C12 equatorial; C6 on C7 equatorial; C13 on C12 axial | 0.02 |
| 3 | H14-O1-C2-C3 178°; O1-C2-C3-C4 174°; C2-C3-C4-C5 -175°; C3 on C4 equatorial; C8 on C7 axial; C11 on C12 equatorial; C6 on C7 equatorial; C13 on C12 axial | 0.44 |
| 4 | H14-O1-C2-C3 -179°; O1-C2-C3-C4 -174°; C2-C3-C4-C5 -63°; C3 on C4 equatorial; C8 on C7 axial; C11 on C12 equatorial; C6 on C7 equatorial; C13 on C12 axial | 0.50 |
| 5 | H14-O1-C2-C3 -58°; O1-C2-C3-C4 -72°; C2-C3-C4-C5 -171°; C3 on C4 equatorial; C8 on C7 axial; C11 on C12 equatorial; C6 on C7 equatorial; C13 on C12 axial | 1.12 |

OCC[C@@H]1CC[C@@H]2CCOC[C@H]2C1:

| conformer | shape | energy above the lowest (kcal/mol) |
| --- | --- | --- |
| 1 | H14-O1-C2-C3 -179°; O1-C2-C3-C4 -177°; C2-C3-C4-C5 70°; C3 on C4 axial; C8 on C7 equatorial; C11 on C12 equatorial; C6 on C7 equatorial; C13 on C12 equatorial | 0.00 |
| 2 | H14-O1-C2-C3 178°; O1-C2-C3-C4 60°; C2-C3-C4-C5 180° | 0.06 |
| 3 | H14-O1-C2-C3 -60°; O1-C2-C3-C4 -176°; C2-C3-C4-C5 68°; C3 on C4 axial; C8 on C7 equatorial; C11 on C12 equatorial; C6 on C7 equatorial; C13 on C12 equatorial | 0.13 |
| 4 | H14-O1-C2-C3 -178°; O1-C2-C3-C4 -60°; C2-C3-C4-C5 -66° | 0.42 |
| 5 | H14-O1-C2-C3 178°; O1-C2-C3-C4 177°; C2-C3-C4-C5 -177° | 0.68 |

OCC[C@@H]1CC[C@H]2CCOC[C@H]2C1:

| conformer | shape | energy above the lowest (kcal/mol) |
| --- | --- | --- |
| 1 | H14-O1-C2-C3 179°; O1-C2-C3-C4 57°; C2-C3-C4-C5 -176°; C3 on C4 axial; C8 on C7 axial; C11 on C12 equatorial; C6 on C7 equatorial; C13 on C12 axial | 0.00 |
| 2 | H14-O1-C2-C3 -178°; O1-C2-C3-C4 -57°; C2-C3-C4-C5 -62°; C3 on C4 axial; C8 on C7 axial; C11 on C12 equatorial; C6 on C7 equatorial; C13 on C12 axial | 0.01 |
| 3 | H14-O1-C2-C3 -59°; O1-C2-C3-C4 176°; C2-C3-C4-C5 -174°; C3 on C4 axial; C8 on C7 axial; C11 on C12 equatorial; C6 on C7 equatorial; C13 on C12 axial | 0.31 |
| 4 | H14-O1-C2-C3 178°; O1-C2-C3-C4 178°; C2-C3-C4-C5 57°; C3 on C4 axial; C8 on C7 axial; C11 on C12 equatorial; C6 on C7 equatorial; C13 on C12 axial | 4.02 |
| 5 | H14-O1-C2-C3 179°; O1-C2-C3-C4 179°; C2-C3-C4-C5 -176° | 4.11 |

COC(=O)[C@@H]1SCC[C@@]2(C(=O)OC)NCC[C@@H]12:

| conformer | shape | energy above the lowest (kcal/mol) |
| --- | --- | --- |
| 1 | C1-O2-C3-O4 -3°; O2-C3-C5-S6 -87°; C8-C9-C10-O11 107°; C9-C10-O12-C13 178°; C3 on C5 equatorial; C10 on C9 equatorial; N14 on C9 axial; C16 on C17 equatorial | 0.00 |
| 2 | C1-O2-C3-O4 1°; O2-C3-C5-S6 50°; C8-C9-C10-O11 103°; C9-C10-O12-C13 177°; C3 on C5 equatorial; C10 on C9 equatorial; N14 on C9 axial; C16 on C17 equatorial | 0.43 |
| 3 | C1-O2-C3-O4 2°; O2-C3-C5-S6 58°; C8-C9-C10-O11 105°; C9-C10-O12-C13 177°; C3 on C5 equatorial; C10 on C9 equatorial; N14 on C9 axial; C16 on C17 equatorial | 0.44 |
| 4 | C1-O2-C3-O4 -2°; O2-C3-C5-S6 -80°; C8-C9-C10-O11 -87°; C9-C10-O12-C13 -177°; C3 on C5 equatorial; C10 on C9 equatorial; N14 on C9 axial; C16 on C17 equatorial | 1.52 |

COC(=O)[C@@H]1SCC[C@@]2(C(=O)OC)NCC[C@H]12:

| conformer | shape | energy above the lowest (kcal/mol) |
| --- | --- | --- |
| 1 | C1-O2-C3-O4 6°; O2-C3-C5-S6 -151°; C8-C9-C10-O11 -166°; C9-C10-O12-C13 -179°; C3 on C5 axial; C10 on C9 axial; N14 on C9 equatorial; C16 on C17 equatorial | 0.00 |
| 2 | C1-O2-C3-O4 -4°; O2-C3-C5-S6 34°; C8-C9-C10-O11 -160°; C9-C10-O12-C13 174°; C3 on C5 axial; C10 on C9 axial; N14 on C9 equatorial; C16 on C17 equatorial | 0.99 |
| 3 | C1-O2-C3-O4 -5°; O2-C3-C5-S6 -11°; C8-C9-C10-O11 -28°; C9-C10-O12-C13 174°; C3 on C5 axial; C10 on C9 axial; N14 on C9 equatorial; C16 on C17 equatorial | 2.22 |